Computed isomers of C19H30O2S (isolated molecules, 298.15 K, ±0.3 kcal/mol)

isomer: ΔH relative to the lowest isomer listed (kcal/mol)
- CCC[C@](C)(SC)[C@H]1CCC[C@]1(OC)OCc1ccccc1: 0.0
- CCC[C@](C)(SC)[C@@H]1CCC[C@]1(OC)OCc1ccccc1: 2.8
- CCC[C@](C)(SC)[C@@H]1CCC[C@@]1(OC)OCc1ccccc1: 4.5
- CCC[C@](C)(SC)[C@H]1CCC[C@@]1(OC)OCc1ccccc1: 5.1